## Tautomers (computed, isolated molecules, 298.15 K, from a machine-learned potential, ±0.7 kcal/mol)

tautomer A,tautomer B,ΔH (A to B) (kcal/mol),ΔG (A to B) (kcal/mol)
C=C(O)OC1CC(C(F)(F)F)CO1,CC(=O)OC1CC(C(F)(F)F)CO1,-24.8,-25.5
N=C1C=C([N+](=O)[O-])NC(=Cc2ccccc2)C1,Nc1cc(Cc2ccccc2)nc([N+](=O)[O-])c1,-25.7,-25.8
NC1=CC(=Cc2ccccc2)N=C([N+](=O)[O-])C1,Nc1cc(Cc2ccccc2)nc([N+](=O)[O-])c1,-23.1,-22.8
NC1=CC(=Cc2ccccc2)NC([N+](=O)[O-])=C1,Nc1cc(Cc2ccccc2)nc([N+](=O)[O-])c1,-19.4,-19.4
N=c1cc(Cc2ccccc2)[nH]c([N+](=O)[O-])c1,Nc1cc(Cc2ccccc2)nc([N+](=O)[O-])c1,-16.1,-16.3